Bond strengths, calculated (gas phase, 298.15 K, some bonds left out, ±0.02 eV)

COC1CCN=N1

bond	radicals formed	bond dissociation enthalpy (eV)
C-O	C[O] (methoxy radical) + [CH]1CCN=N1	3.228
C-H	CO[C]1CCN=N1 + [H] (hydrogen atom)	3.311
C-H	COC1C[CH]N=N1 + [H] (hydrogen atom)	3.761
C-H	[CH2]OC1CCN=N1 + [H] (hydrogen atom)	4.239
C-H	COC1[CH]CN=N1 + [H] (hydrogen atom)	4.341

COCC1CCN=N1

bond	radicals formed	bond dissociation enthalpy (eV)
C-C	[CH2]OC + [CH]1CCN=N1	3.193
C-O	[CH3] (methyl radical) + [O]CC1CCN=N1	3.653
C-H	COC[C]1CCN=N1 + [H] (hydrogen atom)	3.677
C-O	C[O] (methoxy radical) + [CH2]C1CCN=N1	3.745
C-H	COCC1C[CH]N=N1 + [H] (hydrogen atom)	3.747
C-H	CO[CH]C1CCN=N1 + [H] (hydrogen atom)	4.096
C-H	[CH2]OCC1CCN=N1 + [H] (hydrogen atom)	4.188
C-H	COCC1[CH]CN=N1 + [H] (hydrogen atom)	4.305

COc1ccc(C2CCN=N2)cc1

bond	radicals formed	bond dissociation enthalpy (eV)
C-O	[CH3] (methyl radical) + [O]c1ccc(C2CCN=N2)cc1	2.800
C-H	COc1ccc([C]2CCN=N2)cc1 + [H] (hydrogen atom)	3.265
C-H	COc1ccc(C2C[CH]N=N2)cc1 + [H] (hydrogen atom)	3.738
C-C	COc1cc[c]cc1 + [CH]1CCN=N1	3.887
C-H	[CH2]Oc1ccc(C2CCN=N2)cc1 + [H] (hydrogen atom)	4.234
C-H	COc1ccc(C2[CH]CN=N2)cc1 + [H] (hydrogen atom)	4.272
C-O	C[O] (methoxy radical) + [c]1ccc(C2CCN=N2)cc1	4.419
C-H	COc1c[c]c(C2CCN=N2)cc1 + [H] (hydrogen atom)	4.877
C-H	COc1[c]cc(C2CCN=N2)cc1 + [H] (hydrogen atom)	4.879

CP(C)C1CCN=N1

bond	radicals formed	bond dissociation enthalpy (eV)
C-P	C[P]C + [CH]1CCN=N1	2.578
C-P	[CH3] (methyl radical) + C[P]C1CCN=N1	3.244
C-H	CP(C)[C]1CCN=N1 + [H] (hydrogen atom)	3.593
C-H	CP(C)C1C[CH]N=N1 + [H] (hydrogen atom)	3.676
C-H	CP(C)C1[CH]CN=N1 + [H] (hydrogen atom)	4.197
C-H	[CH2]P(C)C1CCN=N1 + [H] (hydrogen atom)	4.262

CS(=O)(=O)C1CCN=N1

bond	radicals formed	bond dissociation enthalpy (eV)
C-S	C[S](=O)=O + [CH]1CCN=N1	2.471
C-S	[CH3] (methyl radical) + O=[S](=O)C1CCN=N1	3.190
C-H	CS(=O)(=O)C1C[CH]N=N1 + [H] (hydrogen atom)	3.720
C-H	CS(=O)(=O)[C]1CCN=N1 + [H] (hydrogen atom)	3.856
C-H	CS(=O)(=O)C1[CH]CN=N1 + [H] (hydrogen atom)	4.276
C-H	[CH2]S(=O)(=O)C1CCN=N1 + [H] (hydrogen atom)	4.540

CS(=O)C1CCN=N1

bond	radicals formed	bond dissociation enthalpy (eV)
C-S	C[S]=O + [CH]1CCN=N1	1.741
C-S	[CH3] (methyl radical) + O=[S]C1CCN=N1	2.407
C-H	CS(=O)C1C[CH]N=N1 + [H] (hydrogen atom)	3.705
C-H	CS(=O)[C]1CCN=N1 + [H] (hydrogen atom)	3.805
C-H	CS(=O)C1[CH]CN=N1 + [H] (hydrogen atom)	4.249
C-H	[CH2]S(=O)C1CCN=N1 + [H] (hydrogen atom)	4.416

C[Si](C)(C)C1CCN=N1

bond	radicals formed	bond dissociation enthalpy (eV)
C-Si	C[Si](C)C + [CH]1CCN=N1	3.312
C-H	C[Si](C)(C)[C]1CCN=N1 + [H] (hydrogen atom)	3.635
C-H	C[Si](C)(C)C1C[CH]N=N1 + [H] (hydrogen atom)	3.657
C-Si	[CH3] (methyl radical) + C[Si](C)C1CCN=N1	4.010
C-H	C[Si](C)(C)C1[CH]CN=N1 + [H] (hydrogen atom)	4.152
C-H	[CH2][Si](C)(C)C1CCN=N1 + [H] (hydrogen atom)	4.386

Cc1ccc(C2CCN=N2)cc1

bond	radicals formed	bond dissociation enthalpy (eV)
C-H	Cc1ccc([C]2CCN=N2)cc1 + [H] (hydrogen atom)	3.288
C-H	Cc1ccc(C2C[CH]N=N2)cc1 + [H] (hydrogen atom)	3.738
C-C	Cc1cc[c]cc1 + [CH]1CCN=N1	3.859
C-H	[CH2]c1ccc(C2CCN=N2)cc1 + [H] (hydrogen atom)	3.878
C-H	Cc1ccc(C2[CH]CN=N2)cc1 + [H] (hydrogen atom)	4.276
C-C	[CH3] (methyl radical) + [c]1ccc(C2CCN=N2)cc1	4.485
C-H	Cc1[c]cc(C2CCN=N2)cc1 + [H] (hydrogen atom)	4.876
C-H	Cc1c[c]c(C2CCN=N2)cc1 + [H] (hydrogen atom)	4.879